# Calculated bonds broken and formed (isolated molecules, 298.15 K, bond dissociation enthalpies in kcal/mol, ±0.5 kcal/mol)

C=CCC=NCC(=O)O + C (methane) → C=CCC=NCC(C)=O + O (water)
Broken: C-O in C=CCC=NCC(=O)O 109.8, C-H in C (methane) 104.7
Formed: C-C in C=CCC=NCC(C)=O 85.5, O-H in O (water) 118.6
ΔH = 214.5 - 204.1 = 10.4 kcal/mol